# Conformers (computed, gas phase, atoms numbered as in the SMILES, hydrogens last, ±0.1 kcal/mol)

## C=CC/C=C\C=[N+]=[N-]

conformer,shape,ΔE (kcal/mol)
1,C1-C2-C3-C4 7°; C2-C3-C4-C5 -84°; C4-C5-C6-N7 -177°,0.00
2,C1-C2-C3-C4 -116°; C2-C3-C4-C5 -110°; C4-C5-C6-N7 -178°,0.25
3,C1-C2-C3-C4 -123°; C2-C3-C4-C5 78°; C4-C5-C6-N7 177°,0.36
4,C1-C2-C3-C4 120°; C2-C3-C4-C5 -104°; C4-C5-C6-N7 -178°,0.63
5,C1-C2-C3-C4 7°; C2-C3-C4-C5 -97°; C4-C5-C6-N7 25°,1.49

## CN(C)C#CCOC(F)(F)F

conformer,shape,ΔE (kcal/mol)
1,C5-C6-O7-C8 -180°; C6-O7-C8-F9 60°,0.00
2,C5-C6-O7-C8 -91°; C6-O7-C8-F9 -64°,0.29
3,C5-C6-O7-C8 89°; C6-O7-C8-F9 62°,0.30

## O=S(=O)(N[C@H]1CCCCCN1)c1ccncn1

conformer,shape,ΔE (kcal/mol)
1,O1-S2-N4-C5 31°; S2-N4-C5-C6 152°; O1-S2-C12-C13 110°,0.00
2,O1-S2-N4-C5 -37°; S2-N4-C5-C6 124°; O1-S2-C12-C13 -104°,0.05
3,O1-S2-N4-C5 151°; S2-N4-C5-C6 152°; O1-S2-C12-C13 -15°,0.98
4,O1-S2-N4-C5 36°; S2-N4-C5-C6 83°; O1-S2-C12-C13 21°,1.13
5,O1-S2-N4-C5 177°; S2-N4-C5-C6 126°; O1-S2-C12-C13 98°; hydrogen bond N11-H···N17 2.26 Å,1.31

## CC#C[C@H]1C=C1NC(C)=O

conformer,shape,ΔE (kcal/mol)
1,C5-C6-N7-C8 -1°; C6-N7-C8-C9 -1°,0.00
2,C5-C6-N7-C8 177°; C6-N7-C8-C9 2°,0.06
3,C5-C6-N7-C8 -2°; C6-N7-C8-C9 177°,1.30
4,C5-C6-N7-C8 -2°; C6-N7-C8-C9 179°,1.32
5,C5-C6-N7-C8 -176°; C6-N7-C8-C9 -179°,3.13

## OC[C@@H]1C=C[C@@H](c2ccncc2)C=C1

conformer,shape,ΔE (kcal/mol)
1,H15-O1-C2-C3 48°; O1-C2-C3-C4 61°; C5-C6-C7-C8 -119°,0.00
2,H15-O1-C2-C3 -175°; O1-C2-C3-C4 -172°; C5-C6-C7-C8 -116°,0.52
3,H15-O1-C2-C3 -75°; O1-C2-C3-C4 -174°; C5-C6-C7-C8 -116°,0.64
4,H15-O1-C2-C3 179°; O1-C2-C3-C4 63°; C5-C6-C7-C8 62°,1.74

## CO[C@H]1CC[C@H]2CC[C@H](Cl)C[C@H]2CC1

conformer,shape,ΔE (kcal/mol)
1,C1-O2-C3-C4 170°; C5 on C6 axial; Cl10 on C9 axial; C13 on C12 equatorial,0.00
2,C1-O2-C3-C4 80°; C5 on C6 equatorial; Cl10 on C9 equatorial; C13 on C12 axial,1.64
3,C1-O2-C3-C4 158°; C5 on C6 equatorial; Cl10 on C9 equatorial; C13 on C12 axial,3.66
4,C1-O2-C3-C4 77°; C5 on C6 equatorial; Cl10 on C9 equatorial; C13 on C12 axial,3.79
5,C1-O2-C3-C4 -55°; C5 on C6 equatorial; Cl10 on C9 equatorial; C13 on C12 axial,3.91